Calculated conformers (isolated molecules, atoms numbered as in the SMILES, hydrogens last, machine-learned potential, ±0.1 kcal/mol):

C#C[C@H]1C=C[C@@H](C(N)=O)C=C1:

conformer,shape,ΔE (kcal/mol)
1,C5-C6-C7-N8 88°; C6-C7-N8-H17 -170°,0.00
2,C5-C6-C7-N8 -166°; C6-C7-N8-H17 11°,3.23

C#C[C@H]1C=C[C@H](C(N)=O)C=C1:

conformer,shape,ΔE (kcal/mol)
1,C5-C6-C7-N8 -26°; C6-C7-N8-H17 -5°,0.00
2,C5-C6-C7-N8 88°; C6-C7-N8-H17 180°,2.14

C#C[C@H]1C=C[C@@H](CC)C=C1:

conformer,shape,ΔE (kcal/mol)
1,C5-C6-C7-C8 63°,0.00
2,C5-C6-C7-C8 -63°,0.55

C#C[C@H]1C=C[C@H](CC)C=C1:

conformer,shape,ΔE (kcal/mol)
1,C5-C6-C7-C8 -63°,0.00
2,C5-C6-C7-C8 63°,0.44